Computed isomers (gas phase, 298.15 K, machine-learned potential, ±0.2 kcal/mol):

C3H8BrFSi:

isomer               enthalpy above the lowest of these (kcal/mol)
FC[C@@H](Br)C[SiH3]  0.0
FCC[C@@H]([SiH3])Br  0.9

C7H15PSi:

isomer                   enthalpy above the lowest of these (kcal/mol)
CP(C)/C=C(/[SiH3])C1CC1  0.0
CP(C)/C=C(\[SiH3])C1CC1  0.9

C8H10O4:

isomer                  enthalpy above the lowest of these (kcal/mol)
COC(=O)CC(=O)/C=C/CC=O  0.0
COC(=O)CC(=O)/C=C\CC=O  1.3

C10H14S:

isomer                           enthalpy above the lowest of these (kcal/mol)
C#C[C@@H]1CC[C@@H]2CCSC[C@H]21   0.0
C#C[C@@H]1CC[C@H]2CCSC[C@@H]21   0.7
C#C[C@@H]1CC[C@H]2CCSC[C@H]21    0.9
C#C[C@@H]1CC[C@@H]2CCSC[C@@H]21  1.8

C10H11NOS:

isomer                      enthalpy above the lowest of these (kcal/mol)
C=C[C@@H](S/C=C\O)c1ccncc1  0.0
C=C[C@@H](S/C=C/O)c1ccncc1  3.5

C10H19NS:

isomer                      enthalpy above the lowest of these (kcal/mol)
C1CCC[C@@H]2SCNC[C@@H]2CC1  0.0
C1CCC[C@@H]2SCNC[C@H]2CC1   2.1

C6H12O5S2:

isomer                                enthalpy above the lowest of these (kcal/mol)
C[S@@](=O)[C@H](O)CC(=O)CS(C)(=O)=O   0.0
C[S@@](=O)[C@@H](O)CC(=O)CS(C)(=O)=O  0.9

C14H18O2:

isomer                               enthalpy above the lowest of these (kcal/mol)
COc1ccc(/C=C/[C@@H]2C[C@H]2CCO)cc1   0.0
COc1ccc(/C=C/[C@@H]2C[C@@H]2CCO)cc1  0.2
COc1ccc(/C=C\[C@@H]2C[C@H]2CCO)cc1   1.6
COc1ccc(/C=C\[C@@H]2C[C@@H]2CCO)cc1  2.1